Bond dissociation enthalpies (computed, isolated molecules, 298.15 K, some bonds left out, ±0.5 kcal/mol)

NC(=O)c1cscc1C=O

| bond | radicals formed | bond dissociation enthalpy (kcal/mol) |
| --- | --- | --- |
| C-N | [NH2] + O=[C]c1cscc1C=O | 101.8 |
| C-C | N[C]=O + O=Cc1[c]csc1 | 106.0 |
| C-C | NC(=O)c1[c]csc1 + [CH]=O | 102.1 |
| N-H | [NH]C(=O)c1cscc1C=O + [H] | 114.2 |
| C-H | NC(=O)c1[c]scc1C=O + [H] | 120.0 |
| C-H | NC(=O)c1cs[c]c1C=O + [H] | 117.8 |
| C-H | NC(=O)c1cscc1[C]=O + [H] | 92.1 |

CC(=O)OCCc1cccc(C(N)=O)c1

| bond | radicals formed | bond dissociation enthalpy (kcal/mol) |
| --- | --- | --- |
| C-C | [CH3] + NC(=O)c1cccc(CCO[C]=O)c1 | 95.6 |
| C-O | C[C]=O + NC(=O)c1cccc(CC[O])c1 | 102.0 |
| C-O | CC([O])=O + [CH2]Cc1cccc(C(N)=O)c1 | 91.8 |
| C-C | [CH2]OC(C)=O + [CH2]c1cccc(C(N)=O)c1 | 80.0 |
| C-C | [CH2]COC(C)=O + NC(=O)c1c[c]ccc1 | 106.4 |
| C-C | CC(=O)OCCc1c[c]ccc1 + N[C]=O | 102.5 |
| C-N | CC(=O)OCCc1cccc([C]=O)c1 + [NH2] | 99.9 |
| C-H | [CH2]C(=O)OCCc1cccc(C(N)=O)c1 + [H] | 98.6 |
| C-H | CC(=O)O[CH]Cc1cccc(C(N)=O)c1 + [H] | 99.5 |
| C-H | CC(=O)OC[CH]c1cccc(C(N)=O)c1 + [H] | 89.2 |
| C-H | CC(=O)OCCc1[c]ccc(C(N)=O)c1 + [H] | 112.7 |
| C-H | CC(=O)OCCc1c[c]cc(C(N)=O)c1 + [H] | 112.7 |
| C-H | CC(=O)OCCc1cc[c]c(C(N)=O)c1 + [H] | 112.2 |
| N-H | CC(=O)OCCc1cccc(C([NH])=O)c1 + [H] | 112.3 |
| C-H | CC(=O)OCCc1[c]c(C(N)=O)ccc1 + [H] | 110.5 |

C=COCS(C)=O

| bond | radicals formed | bond dissociation enthalpy (kcal/mol) |
| --- | --- | --- |
| C-O | C=C[O] + [CH2]S(C)=O | 62.3 |
| C-S | [CH2]OC=C + C[S]=O | 49.4 |
| C-S | C=COC[S]=O + [CH3] | 55.0 |
| C-H | [CH]=COCS(C)=O + [H] | 113.4 |
| C-H | C=[C]OCS(C)=O + [H] | 110.2 |
| C-H | C=CO[CH]S(C)=O + [H] | 97.1 |
| C-H | [CH2]S(=O)COC=C + [H] | 101.6 |

NCCN=CCCc1ccccc1

| bond | radicals formed | bond dissociation enthalpy (kcal/mol) |
| --- | --- | --- |
| C-N | [NH2] + [CH2]CN=CCCc1ccccc1 | 88.3 |
| C-C | [CH2]N + [CH2]N=CCCc1ccccc1 | 73.6 |
| C-N | [CH2]CN + [N]=CCCc1ccccc1 | 78.0 |
| C-C | [CH]=NCCN + [CH2]Cc1ccccc1 | 92.3 |
| C-C | [CH2]C=NCCN + [CH2]c1ccccc1 | 67.8 |
| C-C | [CH2]CC=NCCN + [c]1ccccc1 | 104.6 |
| N-H | [NH]CCN=CCCc1ccccc1 + [H] | 100.8 |
| C-H | N[CH]CN=CCCc1ccccc1 + [H] | 92.6 |
| C-H | NC[CH]N=CCCc1ccccc1 + [H] | 89.1 |
| C-H | NCCN=[C]CCc1ccccc1 + [H] | 96.6 |
| C-H | NCCN=C[CH]Cc1ccccc1 + [H] | 88.1 |
| C-H | NCCN=CC[CH]c1ccccc1 + [H] | 87.9 |
| C-H | NCCN=CCCc1[c]cccc1 + [H] | 112.7 |
| C-H | NCCN=CCCc1c[c]ccc1 + [H] | 112.6 |
| C-H | NCCN=CCCc1cc[c]cc1 + [H] | 112.8 |

CCCC(=O)B(O)O

| bond | radicals formed | bond dissociation enthalpy (kcal/mol) |
| --- | --- | --- |
| C-C | [CH3] + [CH2]CC(=O)B(O)O | 88.5 |
| C-C | [CH2]C + [CH2]C(=O)B(O)O | 80.4 |
| C-C | [CH2]CC + O=[C]B(O)O | 79.2 |
| C-B | CCC[C]=O + O[B]O | 91.2 |
| B-O | CCCC(=O)[B]O + [OH] | 151.9 |
| C-H | [CH2]CCC(=O)B(O)O + [H] | 101.8 |
| C-H | C[CH]CC(=O)B(O)O + [H] | 97.4 |
| C-H | CC[CH]C(=O)B(O)O + [H] | 88.5 |
| O-H | CCCC(=O)B([O])O + [H] | 107.3 |

OCCC1CCCOC1

| bond | radicals formed | bond dissociation enthalpy (kcal/mol) |
| --- | --- | --- |
| C-O | [OH] + [CH2]CC1CCCOC1 | 93.5 |
| C-C | [CH2]O + [CH2]C1CCCOC1 | 85.9 |
| C-C | [CH2]CO + [CH]1CCCOC1 | 89.6 |
| O-H | [O]CCC1CCCOC1 + [H] | 104.8 |
| C-H | O[CH]CC1CCCOC1 + [H] | 94.7 |
| C-H | OC[CH]C1CCCOC1 + [H] | 99.4 |
| C-H | OCC[C]1CCCOC1 + [H] | 98.1 |
| C-H | OCCC1[CH]CCOC1 + [H] | 98.0 |
| C-H | OCCC1C[CH]COC1 + [H] | 100.3 |
| C-H | OCCC1CC[CH]OC1 + [H] | 96.1 |
| C-H | OCCC1[CH]OCCC1 + [H] | 96.4 |